# Calculated heats of reaction (isolated molecules, 298.15 K, machine-learned potential, ±3 kJ/mol)

| reaction | type | ΔH (kJ/mol) |
| --- | --- | --- |
| C[Si](C)(C)OC=CF + C=CC=C -> C[Si](C)(C)OC1CC=CCC1F | Diels-Alder reaction with 1,3-butadiene | -187.3 |
| COCC(=O)C=CCF + O -> COCC(=O)C(O)CCF | addition of water to the C=C bond | -49.5 |
| Nc1ccncn1 + O[N+](=O)[O-] -> Nc1ccnc([N+](=O)[O-])n1 + O | nitration of the aromatic ring with nitric acid | -107.4 |